## Conformers of C[C@H]1OC[C@@H](/C=C/[C@]2(O)C[C@@H]3CCCCC[C@]3(O)C2)[C@@H]1P(C)C (calculated, gas phase, atoms numbered as in the SMILES, hydrogens last, ±0.4 kJ/mol)

conformer: shape | energy above the lowest (kJ/mol)
1: C4-C5-C6-C7 -129°; C6-C7-C8-O9 -7°; C7-C8-O9-H33 -63°; C16-C17-O18-H47 -169°; C5-C20-P21-C22 76°; hydrogen bond O18-H···O9 2.04 Å | 0.00
2: C4-C5-C6-C7 -128°; C6-C7-C8-O9 -5°; C7-C8-O9-H33 -64°; C16-C17-O18-H47 -169°; C5-C20-P21-C22 -168°; hydrogen bond O18-H···O9 2.04 Å | 6.79
3: C4-C5-C6-C7 -117°; C6-C7-C8-O9 -120°; C7-C8-O9-H33 50°; C16-C17-O18-H47 -175°; C5-C20-P21-C22 177°; hydrogen bond O18-H···O9 2.06 Å | 12.61
4: C4-C5-C6-C7 -129°; C6-C7-C8-O9 7°; C7-C8-O9-H33 54°; C16-C17-O18-H47 -176°; C5-C20-P21-C22 54°; hydrogen bond O18-H···O9 2.07 Å | 13.19
5: C4-C5-C6-C7 10°; C6-C7-C8-O9 -120°; C7-C8-O9-H33 50°; C16-C17-O18-H47 -175°; C5-C20-P21-C22 -168°; hydrogen bond O18-H···O9 2.05 Å | 14.75